Bond strengths (computed, isolated molecules, 298.15 K, some bonds left out, from a machine-learned potential, ±0.02 eV):

CN(CBr)C(=O)CN

{"bond": "C-Br", "radicals_formed": "[CH2]N(C)C(=O)CN + bromine atom ([Br])", "bond_dissociation_enthalpy_ev": 2.802}
{"bond": "C-H", "radicals_formed": "CN(CBr)C(=O)[CH]N + hydrogen atom ([H])", "bond_dissociation_enthalpy_ev": 3.475}
{"bond": "C-C", "radicals_formed": "CN([C]=O)CBr + [CH2]N", "bond_dissociation_enthalpy_ev": 3.492}
{"bond": "C-N", "radicals_formed": "[CH2]C(=O)N(C)CBr + amino radical ([NH2])", "bond_dissociation_enthalpy_ev": 3.598}
{"bond": "C-N", "radicals_formed": "C[N]C(=O)CN + [CH2]Br", "bond_dissociation_enthalpy_ev": 3.957}
{"bond": "C-N", "radicals_formed": "methyl radical ([CH3]) + NCC(=O)[N]CBr", "bond_dissociation_enthalpy_ev": 3.962}
{"bond": "C-N", "radicals_formed": "C[N]CBr + NC[C]=O", "bond_dissociation_enthalpy_ev": 3.984}
{"bond": "C-H", "radicals_formed": "[CH2]N(CBr)C(=O)CN + hydrogen atom ([H])", "bond_dissociation_enthalpy_ev": 4.126}
{"bond": "C-H", "radicals_formed": "CN([CH]Br)C(=O)CN + hydrogen atom ([H])", "bond_dissociation_enthalpy_ev": 4.191}
{"bond": "N-H", "radicals_formed": "CN(CBr)C(=O)C[NH] + hydrogen atom ([H])", "bond_dissociation_enthalpy_ev": 4.354}

CC(C)C1CC(N)CCC1=O

{"bond": "C-C", "radicals_formed": "isopropyl radical (C[CH]C) + NC1C[CH]C(=O)CC1", "bond_dissociation_enthalpy_ev": 3.387}
{"bond": "C-N", "radicals_formed": "CC(C)C1C[CH]CCC1=O + amino radical ([NH2])", "bond_dissociation_enthalpy_ev": 3.750}
{"bond": "C-H", "radicals_formed": "CC(C)[C]1CC(N)CCC1=O + hydrogen atom ([H])", "bond_dissociation_enthalpy_ev": 3.786}
{"bond": "C-C", "radicals_formed": "methyl radical ([CH3]) + C[CH]C1CC(N)CCC1=O", "bond_dissociation_enthalpy_ev": 3.791}
{"bond": "C-H", "radicals_formed": "CC(C)C1C[C](N)CCC1=O + hydrogen atom ([H])", "bond_dissociation_enthalpy_ev": 3.948}
{"bond": "C-H", "radicals_formed": "CC(C)C1CC(N)C[CH]C1=O + hydrogen atom ([H])", "bond_dissociation_enthalpy_ev": 3.955}
{"bond": "C-H", "radicals_formed": "C[C](C)C1CC(N)CCC1=O + hydrogen atom ([H])", "bond_dissociation_enthalpy_ev": 4.175}
{"bond": "C-H", "radicals_formed": "CC(C)C1[CH]C(N)CCC1=O + hydrogen atom ([H])", "bond_dissociation_enthalpy_ev": 4.293}
{"bond": "C-H", "radicals_formed": "CC(C)C1CC(N)[CH]CC1=O + hydrogen atom ([H])", "bond_dissociation_enthalpy_ev": 4.313}
{"bond": "N-H", "radicals_formed": "CC(C)C1CC([NH])CCC1=O + hydrogen atom ([H])", "bond_dissociation_enthalpy_ev": 4.370}
{"bond": "C-H", "radicals_formed": "[CH2]C(C)C1CC(N)CCC1=O + hydrogen atom ([H])", "bond_dissociation_enthalpy_ev": 4.388}

NC1CCC(C(F)(F)OC(=O)c2cnn[nH]2)OC1

{"bond": "C-N", "radicals_formed": "amino radical ([NH2]) + O=C(OC(F)(F)C1CC[CH]CO1)c1cnn[nH]1", "bond_dissociation_enthalpy_ev": 3.790}
{"bond": "C-H", "radicals_formed": "N[C]1CCC(C(F)(F)OC(=O)c2cnn[nH]2)OC1 + hydrogen atom ([H])", "bond_dissociation_enthalpy_ev": 4.002}
{"bond": "C-C", "radicals_formed": "NC1CC[CH]OC1 + O=C(O[C](F)F)c1cnn[nH]1", "bond_dissociation_enthalpy_ev": 4.126}
{"bond": "C-H", "radicals_formed": "NC1CC[C](C(F)(F)OC(=O)c2cnn[nH]2)OC1 + hydrogen atom ([H])", "bond_dissociation_enthalpy_ev": 4.135}
{"bond": "C-H", "radicals_formed": "NC1[CH]OC(C(F)(F)OC(=O)c2cnn[nH]2)CC1 + hydrogen atom ([H])", "bond_dissociation_enthalpy_ev": 4.283}
{"bond": "C-H", "radicals_formed": "NC1[CH]CC(C(F)(F)OC(=O)c2cnn[nH]2)OC1 + hydrogen atom ([H])", "bond_dissociation_enthalpy_ev": 4.330}
{"bond": "C-O", "radicals_formed": "NC1CCC([C](F)F)OC1 + [O]C(=O)c1cnn[nH]1", "bond_dissociation_enthalpy_ev": 4.334}
{"bond": "N-H", "radicals_formed": "[NH]C1CCC(C(F)(F)OC(=O)c2cnn[nH]2)OC1 + hydrogen atom ([H])", "bond_dissociation_enthalpy_ev": 4.364}
{"bond": "C-H", "radicals_formed": "NC1C[CH]C(C(F)(F)OC(=O)c2cnn[nH]2)OC1 + hydrogen atom ([H])", "bond_dissociation_enthalpy_ev": 4.378}
{"bond": "C-O", "radicals_formed": "NC1CCC(C([O])(F)F)OC1 + O=[C]c1cnn[nH]1", "bond_dissociation_enthalpy_ev": 4.390}
{"bond": "N-H", "radicals_formed": "NC1CCC(C(F)(F)OC(=O)C2=CN=N[N]2)OC1 + hydrogen atom ([H])", "bond_dissociation_enthalpy_ev": 4.884}
{"bond": "C-C", "radicals_formed": "NC1CCC(C(F)(F)O[C]=O)OC1 + [c]1cnn[nH]1", "bond_dissociation_enthalpy_ev": 4.957}
{"bond": "C-H", "radicals_formed": "NC1CCC(C(F)(F)OC(=O)c2[c]nn[nH]2)OC1 + hydrogen atom ([H])", "bond_dissociation_enthalpy_ev": 5.234}
{"bond": "C-F", "radicals_formed": "NC1CCC([C](F)OC(=O)c2cnn[nH]2)OC1 + fluorine atom ([F])", "bond_dissociation_enthalpy_ev": 5.364}

C[Si](C)(C)c1nc(N)nc(SCBr)n1

{"bond": "C-Br", "radicals_formed": "[CH2]Sc1nc(N)nc([Si](C)(C)C)n1 + bromine atom ([Br])", "bond_dissociation_enthalpy_ev": 2.733}
{"bond": "C-S", "radicals_formed": "C[Si](C)(C)c1nc(N)nc([S])n1 + [CH2]Br", "bond_dissociation_enthalpy_ev": 3.278}
{"bond": "C-S", "radicals_formed": "C[Si](C)(C)c1n[c]nc(N)n1 + [S]CBr", "bond_dissociation_enthalpy_ev": 3.801}
{"bond": "C-Si", "radicals_formed": "methyl radical ([CH3]) + C[Si](C)c1nc(N)nc(SCBr)n1", "bond_dissociation_enthalpy_ev": 3.957}
{"bond": "C-Si", "radicals_formed": "C[Si](C)C + Nc1n[c]nc(SCBr)n1", "bond_dissociation_enthalpy_ev": 4.271}
{"bond": "C-H", "radicals_formed": "[CH2][Si](C)(C)c1nc(N)nc(SCBr)n1 + hydrogen atom ([H])", "bond_dissociation_enthalpy_ev": 4.410}
{"bond": "N-H", "radicals_formed": "C[Si](C)(C)c1nc([NH])nc(SCBr)n1 + hydrogen atom ([H])", "bond_dissociation_enthalpy_ev": 4.777}
{"bond": "C-N", "radicals_formed": "C[Si](C)(C)c1n[c]nc(SCBr)n1 + amino radical ([NH2])", "bond_dissociation_enthalpy_ev": 4.923}